Bond dissociation enthalpy by substituent (calculated, isolated molecules, 298.15 K, from a machine-learned potential, ±0.03 eV)

substituent	molecule	product	bond dissociation enthalpy (eV)
cyclopropyl	NC(NC(=O)c1ccccc1)C1CC1	NC(NC(=O)c1cc[c]cc1)C1CC1 + [H]	4.893
isopropyl	CC(C)C(N)NC(=O)c1ccccc1	CC(C)C(N)NC(=O)c1cc[c]cc1 + [H]	4.894
ethynyl	C#CC(N)NC(=O)c1ccccc1	C#CC(N)NC(=O)c1cc[c]cc1 + [H]	4.896
methylsulfonyl	CS(=O)(=O)C(N)NC(=O)c1ccccc1	CS(=O)(=O)C(N)NC(=O)c1cc[c]cc1 + [H]	4.902
hydroxymethyl	NC(CO)NC(=O)c1ccccc1	NC(CO)NC(=O)c1cc[c]cc1 + [H]	4.903